## Reaction enthalpies from bond strengths (computed, isolated molecules, 298.15 K, bond dissociation enthalpies in kJ/mol, ±2 kJ/mol)

O=CC1CCC(Cl)N1 + methane (C) -> CC1CCC(Cl)N1 + formaldehyde (C=O): ΔH 38.0 kJ/mol
  broken: C-C in O=CC1CCC(Cl)N1 319.0, C-H in methane (C) 438.0
  formed: C-C in CC1CCC(Cl)N1 350.5, C-H in formaldehyde (C=O) 368.5